**Conformers of CN(c1nscc1S)[C@@H]1CN[C@H](OC#Cc2cccnc2)NC1 (computed, isolated molecules, atoms numbered as in the SMILES, hydrogens last, machine-learned potential, ±0.1 kcal/mol)**

conformer: shape | energy above the lowest (kcal/mol)
- 1: C1-N2-C3-N4 18°; C6-C7-S8-H28 -145°; C1-N2-C9-C10 75°; N11-C12-O13-C14 -175°; N2 on C9 equatorial; O13 on C12 axial | 0.00
- 2: C1-N2-C3-N4 -104°; C6-C7-S8-H28 -158°; C1-N2-C9-C10 -51°; N11-C12-O13-C14 61°; N2 on C9 equatorial; O13 on C12 axial | 0.52
- 3: C1-N2-C3-N4 -104°; C6-C7-S8-H28 -158°; C1-N2-C9-C10 -51°; N11-C12-O13-C14 60°; N2 on C9 equatorial; O13 on C12 axial | 0.55
- 4: C1-N2-C3-N4 106°; C6-C7-S8-H28 -8°; C1-N2-C9-C10 168°; N11-C12-O13-C14 -174°; N2 on C9 equatorial; O13 on C12 axial | 1.74
- 5: C1-N2-C3-N4 43°; C6-C7-S8-H28 8°; C1-N2-C9-C10 -155°; N11-C12-O13-C14 54°; N2 on C9 equatorial; O13 on C12 axial | 3.50